## Electron affinities of radicals, computed (gas phase, 298.15 K, ±0.5 kcal/mol)

| radical | anion | electron affinity (kcal/mol) |
| --- | --- | --- |
| [NH]c1ccc(CO[SiH3])cc1 | [NH-]c1ccc(CO[SiH3])cc1 | 45.6 |